## Computed bond dissociation enthalpies (gas phase, 298.15 K, some bonds left out, ±2 kJ/mol)

### c1ccc2cc(Cc3ncc4ncccc4n3)ccc2c1

bond  radicals formed                                           bond dissociation enthalpy (kJ/mol)
C-C   [c]1ccc2ccccc2c1 + [CH2]c1ncc2ncccc2n1                    391
C-C   [CH2]c1ccc2ccccc2c1 + [c]1ncc2ncccc2n1                    376
C-H   [c]1ccc2cc(Cc3ncc4ncccc4n3)ccc2c1 + hydrogen atom ([H])   472
C-H   [c]1ccc2ccc(Cc3ncc4ncccc4n3)cc2c1 + hydrogen atom ([H])   472
C-H   [c]1cccc2ccc(Cc3ncc4ncccc4n3)cc12 + hydrogen atom ([H])   473
C-H   [c]1c(Cc2ncc3ncccc3n2)ccc2ccccc12 + hydrogen atom ([H])   475
C-H   [CH](c1ccc2ccccc2c1)c1ncc2ncccc2n1 + hydrogen atom ([H])  340
C-H   [c]1nc(Cc2ccc3ccccc3c2)nc2cccnc12 + hydrogen atom ([H])   447
C-H   [c]1ccc2nc(Cc3ccc4ccccc4c3)ncc2n1 + hydrogen atom ([H])   449
C-H   [c]1cnc2cnc(Cc3ccc4ccccc4c3)nc2c1 + hydrogen atom ([H])   473
C-H   [c]1ccnc2cnc(Cc3ccc4ccccc4c3)nc12 + hydrogen atom ([H])   479
C-H   [c]1cc2ccccc2cc1Cc1ncc2ncccc2n1 + hydrogen atom ([H])     474
C-H   [c]1cc(Cc2ncc3ncccc3n2)cc2ccccc12 + hydrogen atom ([H])   473
C-H   [c]1cccc2cc(Cc3ncc4ncccc4n3)ccc12 + hydrogen atom ([H])   473

### O=C(C[N+](=O)[O-])OP(=O)(O)O

bond  radicals formed                                        bond dissociation enthalpy (kJ/mol)
C-C   O=[C]OP(=O)(O)O + [CH2][N+](=O)[O-]                    370
C-O   O=[C]C[N+](=O)[O-] + [O]P(=O)(O)O                      416
O-P   [O]C(=O)C[N+](=O)[O-] + O=[P](O)O                      467
O-P   O=C(C[N+](=O)[O-])O[P](=O)O + hydroxyl radical ([OH])  518
C-H   O=C([CH][N+](=O)[O-])OP(=O)(O)O + hydrogen atom ([H])  416
O-H   [O]P(=O)(O)OC(=O)C[N+](=O)[O-] + hydrogen atom ([H])   492
C-N   [CH2]C(=O)OP(=O)(O)O + O=[N+][O-]                      206

### Nc1ccc(CO[N+](=O)[O-])cc1

bond  radicals formed                                     bond dissociation enthalpy (kJ/mol)
C-N   amino radical ([NH2]) + O=[N+]([O-])OCc1cc[c]cc1    440
C-C   Nc1cc[c]cc1 + [CH2]O[N+](=O)[O-]                    437
C-O   [CH2]c1ccc(N)cc1 + [O][N+](=O)[O-]                  294
N-H   [NH]c1ccc(CO[N+](=O)[O-])cc1 + hydrogen atom ([H])  385
C-H   Nc1[c]cc(CO[N+](=O)[O-])cc1 + hydrogen atom ([H])   475
C-H   Nc1c[c]c(CO[N+](=O)[O-])cc1 + hydrogen atom ([H])   473
N-O   Nc1ccc(C[O])cc1 + O=[N+][O-]                        177

### COC(=O)C1CC(C2CC2)OC1=O

bond  radicals formed                                    bond dissociation enthalpy (kJ/mol)
C-O   methyl radical ([CH3]) + [O]C(=O)C1CC(C2CC2)OC1=O  376
C-O   methoxy radical (C[O]) + O=[C]C1CC(C2CC2)OC1=O     426
C-C   CO[C]=O + O=C1[CH]CC(C2CC2)O1                      363
C-C   COC(=O)C1C[CH]OC1=O + [CH]1CC1                     416
C-H   [CH2]OC(=O)C1CC(C2CC2)OC1=O + hydrogen atom ([H])  418
C-H   COC(=O)[C]1CC(C2CC2)OC1=O + hydrogen atom ([H])    389
C-H   COC(=O)C1[CH]C(C2CC2)OC1=O + hydrogen atom ([H])   421
C-H   COC(=O)C1C[C](C2CC2)OC1=O + hydrogen atom ([H])    398
C-H   COC(=O)C1CC([C]2CC2)OC1=O + hydrogen atom ([H])    452
C-H   COC(=O)C1CC(C2[CH]C2)OC1=O + hydrogen atom ([H])   458

### NCc1nc(O)cs1

bond  radicals formed                          bond dissociation enthalpy (kJ/mol)
C-N   amino radical ([NH2]) + [CH2]c1nc(O)cs1  293
C-C   [CH2]N + Oc1cs[c]n1                      407
C-O   NCc1n[c]cs1 + hydroxyl radical ([OH])    481
N-H   [NH]Cc1nc(O)cs1 + hydrogen atom ([H])    417
C-H   N[CH]c1nc(O)cs1 + hydrogen atom ([H])    315
O-H   NCc1nc([O])cs1 + hydrogen atom ([H])     345
C-H   NCc1nc(O)[c]s1 + hydrogen atom ([H])     503

### C#CC1CCCC1C#N

bond  radicals formed                         bond dissociation enthalpy (kJ/mol)
C-C   [C]#C + N#CC1[CH]CCC1                   508
C-C   C#CC1[CH]CCC1 + [C]#N                   492
C-H   [C]#CC1CCCC1C#N + hydrogen atom ([H])   556
C-H   C#C[C]1CCCC1C#N + hydrogen atom ([H])   359
C-H   C#CC1[CH]CCC1C#N + hydrogen atom ([H])  408
C-H   C#CC1C[CH]CC1C#N + hydrogen atom ([H])  404
C-H   C#CC1CC[CH]C1C#N + hydrogen atom ([H])  407
C-H   C#CC1CCC[C]1C#N + hydrogen atom ([H])   373

### O=C1CCCN1CO

bond  radicals formed                           bond dissociation enthalpy (kJ/mol)
C-N   O=C1CCC[N]1 + [CH2]O                      403
C-O   [CH2]N1CCCC1=O + hydroxyl radical ([OH])  382
C-H   O=C1[CH]CCN1CO + hydrogen atom ([H])      397
C-H   O=C1C[CH]CN1CO + hydrogen atom ([H])      412
C-H   O=C1CC[CH]N1CO + hydrogen atom ([H])      391
C-H   O=C1CCCN1[CH]O + hydrogen atom ([H])      382
O-H   [O]CN1CCCC1=O + hydrogen atom ([H])       447

### CC(=O)NCOC(=O)c1cccc(S(C)(=O)=O)c1

bond  radicals formed                                               bond dissociation enthalpy (kJ/mol)
C-C   methyl radical ([CH3]) + CS(=O)(=O)c1cccc(C(=O)OCN[C]=O)c1    374
C-N   acetyl radical (C[C]=O) + CS(=O)(=O)c1cccc(C(=O)OC[NH])c1     414
C-N   CC([NH])=O + [CH2]OC(=O)c1cccc(S(C)(=O)=O)c1                  414
C-O   [CH2]NC(C)=O + CS(=O)(=O)c1cccc(C([O])=O)c1                   368
C-O   CC(=O)NC[O] + CS(=O)(=O)c1cccc([C]=O)c1                       428
C-C   CC(=O)NCO[C]=O + CS(=O)(=O)c1c[c]ccc1                         452
C-S   CC(=O)NCOC(=O)c1c[c]ccc1 + C[S](=O)=O                         344
C-S   CC(=O)NCOC(=O)c1cccc([S](=O)=O)c1 + methyl radical ([CH3])    301
C-H   [CH2]C(=O)NCOC(=O)c1cccc(S(C)(=O)=O)c1 + hydrogen atom ([H])  412
N-H   CC(=O)[N]COC(=O)c1cccc(S(C)(=O)=O)c1 + hydrogen atom ([H])    464
C-H   CC(=O)N[CH]OC(=O)c1cccc(S(C)(=O)=O)c1 + hydrogen atom ([H])   414
C-H   CC(=O)NCOC(=O)c1[c]ccc(S(C)(=O)=O)c1 + hydrogen atom ([H])    479
C-H   CC(=O)NCOC(=O)c1c[c]cc(S(C)(=O)=O)c1 + hydrogen atom ([H])    475
C-H   CC(=O)NCOC(=O)c1cc[c]c(S(C)(=O)=O)c1 + hydrogen atom ([H])    480
C-H   [CH2]S(=O)(=O)c1cccc(C(=O)OCNC(C)=O)c1 + hydrogen atom ([H])  437
C-H   CC(=O)NCOC(=O)c1[c]c(S(C)(=O)=O)ccc1 + hydrogen atom ([H])    482